# Effects of one substituent (calculated, gas phase, 298.15 K, ±2 kJ/mol)

## Bond dissociation enthalpy

substituent: molecule, product, bond dissociation enthalpy (kJ/mol)
vinyl: C=COC(C=C)C=C, C=C[CH]OC=C + [CH]=C, 346.9
2-furyl: C=COC(C=C)c1ccco1, C=CO[CH]c1ccco1 + [CH]=C, 355.2
4-cyanophenyl: C=COC(C=C)c1ccc(C#N)cc1, C=CO[CH]c1ccc(C#N)cc1 + [CH]=C, 355.9
2-thienyl: C=COC(C=C)c1cccs1, C=CO[CH]c1cccs1 + [CH]=C, 358.0
isopropenyl: C=COC(C=C)C(=C)C, C=CO[CH]C(=C)C + [CH]=C, 358.7
4-(trifluoromethyl)phenyl: C=COC(C=C)c1ccc(C(F)(F)F)cc1, C=CO[CH]c1ccc(C(F)(F)F)cc1 + [CH]=C, 359.7
4-methylphenyl: C=COC(C=C)c1ccc(C)cc1, C=CO[CH]c1ccc(C)cc1 + [CH]=C, 362.3
4-fluorophenyl: C=COC(C=C)c1ccc(F)cc1, C=CO[CH]c1ccc(F)cc1 + [CH]=C, 363.3
4-methoxyphenyl: C=COC(C=C)c1ccc(OC)cc1, C=CO[CH]c1ccc(OC)cc1 + [CH]=C, 363.7
ethynyl: C#CC(C=C)OC=C, C#C[CH]OC=C + [CH]=C, 365.5
formyl: C=COC(C=C)C=O, C=CO[CH]C=O + [CH]=C, 365.6
carboxy: C=COC(C=C)C(=O)O, C=CO[CH]C(=O)O + [CH]=C, 377.0
dihydroxyboryl: C=COC(C=C)B(O)O, C=CO[CH]B(O)O + [CH]=C, 377.4
cyano: C=COC(C#N)C=C, C=CO[CH]C#N + [CH]=C, 377.9
methoxycarbonyl: C=COC(C=C)C(=O)OC, C=CO[CH]C(=O)OC + [CH]=C, 378.9
trimethylsilyl: C=COC(C=C)[Si](C)(C)C, C=CO[CH][Si](C)(C)C + [CH]=C, 393.7
dimethylamino: C=COC(C=C)N(C)C, C=CO[CH]N(C)C + [CH]=C, 399.0
mercapto: C=COC(S)C=C, C=CO[CH]S + [CH]=C, 400.4
cyclobutyl: C=COC(C=C)C1CCC1, C=CO[CH]C1CCC1 + [CH]=C, 404.7
fluoromethyl: C=COC(C=C)CF, C=CO[CH]CF + [CH]=C, 405.4
acetamido: C=COC(C=C)NC(C)=O, C=CO[CH]NC(C)=O + [CH]=C, 406.3
methyl: C=COC(C)C=C, C=CO[CH]C + [CH]=C, 406.9
tert-butyl: C=COC(C=C)C(C)(C)C, C=CO[CH]C(C)(C)C + [CH]=C, 407.1
isopropyl: C=COC(C=C)C(C)C, C=CO[CH]C(C)C + [CH]=C, 408.4
ethyl: C=COC(C=C)CC, C=CO[CH]CC + [CH]=C, 409.1
allyl: C=CCC(C=C)OC=C, C=CC[CH]OC=C + [CH]=C, 409.3
carboxymethyl: C=COC(C=C)CC(=O)O, C=CO[CH]CC(=O)O + [CH]=C, 409.8
methoxymethyl: C=COC(C=C)COC, C=CO[CH]COC + [CH]=C, 409.9
cyanomethyl: C=COC(C=C)CC#N, C=CO[CH]CC#N + [CH]=C, 410.7
trifluoromethyl: C=COC(C=C)C(F)(F)F, C=CO[CH]C(F)(F)F + [CH]=C, 411.0
aminomethyl: C=COC(C=C)CN, C=CO[CH]CN + [CH]=C, 411.1
difluoromethyl: C=COC(C=C)C(F)F, C=CO[CH]C(F)F + [CH]=C, 411.5
propargyl: C#CCC(C=C)OC=C, C#CC[CH]OC=C + [CH]=C, 411.6
H: C=CCOC=C, [CH]=C + [CH2]OC=C, 412.5
hydroxymethyl: C=COC(C=C)CO, C=CO[CH]CO + [CH]=C, 413.9
chloro: C=COC(Cl)C=C, C=CO[CH]Cl + [CH]=C, 416.3
methylsulfonyl: C=COC(C=C)S(C)(=O)=O, C=CO[CH]S(C)(=O)=O + [CH]=C, 416.6
trifluoromethoxy: C=COC(C=C)OC(F)(F)F, C=CO[CH]OC(F)(F)F + [CH]=C, 422.4
acetoxy: C=COC(C=C)OC(C)=O, C=CO[CH]OC(C)=O + [CH]=C, 423.0
fluoro: C=COC(F)C=C, C=CO[CH]F + [CH]=C, 428.7

vinyl: C=CCCCCc1ccccc1, [CH2]C=C + [CH2]CCc1ccccc1, 312.4
phenyl: c1ccc(CCCCc2ccccc2)cc1, [CH2]c1ccccc1 + [CH2]CCc1ccccc1, 324.7
propynyl: CC#CCCCCc1ccccc1, [CH2]C#CC + [CH2]CCc1ccccc1, 326.9
ethynyl: C#CCCCCc1ccccc1, C#C[CH2] + [CH2]CCc1ccccc1, 329.6
dimethylamino: CN(C)CCCCc1ccccc1, [CH2]N(C)C + [CH2]CCc1ccccc1, 340.5
amino: NCCCCc1ccccc1, [CH2]N + [CH2]CCc1ccccc1, 342.7
methylthio: CSCCCCc1ccccc1, [CH2]SC + [CH2]CCc1ccccc1, 344.6
formyl: O=CCCCCc1ccccc1, [CH2]C=O + [CH2]CCc1ccccc1, 346.8
mercapto: SCCCCc1ccccc1, [CH2]S + [CH2]CCc1ccccc1, 348.9
cyano: N#CCCCCc1ccccc1, [CH2]C#N + [CH2]CCc1ccccc1, 350.7
acetamido: CC(=O)NCCCCc1ccccc1, [CH2]NC(C)=O + [CH2]CCc1ccccc1, 351.7
acetyl: CC(=O)CCCCc1ccccc1, [CH2]C(C)=O + [CH2]CCc1ccccc1, 353.6
methoxycarbonyl: COC(=O)CCCCc1ccccc1, [CH2]C(=O)OC + [CH2]CCc1ccccc1, 359.6
carboxy: O=C(O)CCCCc1ccccc1, [CH2]C(=O)O + [CH2]CCc1ccccc1, 360.9
cyclopropyl: c1ccc(CCCCC2CC2)cc1, [CH2]CCc1ccccc1 + [CH2]C1CC1, 361.2
hydroxy: OCCCCc1ccccc1, [CH2]O + [CH2]CCc1ccccc1, 361.7
methoxy: COCCCCc1ccccc1, [CH2]OC + [CH2]CCc1ccccc1, 362.0
carbamoyl: NC(=O)CCCCc1ccccc1, [CH2]C(N)=O + [CH2]CCc1ccccc1, 362.5
methyl: CCCCCc1ccccc1, [CH2]C + [CH2]CCc1ccccc1, 370.6
isopropyl: CC(C)CCCCc1ccccc1, [CH2]C(C)C + [CH2]CCc1ccccc1, 371.4
chloro: ClCCCCc1ccccc1, [CH2]Cl + [CH2]CCc1ccccc1, 372.1
ethyl: CCCCCCc1ccccc1, [CH2]CC + [CH2]CCc1ccccc1, 372.2
tert-butyl: CC(C)(C)CCCCc1ccccc1, [CH2]C(C)(C)C + [CH2]CCc1ccccc1, 372.3
hydroxymethyl: OCCCCCc1ccccc1, [CH2]CO + [CH2]CCc1ccccc1, 372.7
aminomethyl: NCCCCCc1ccccc1, [CH2]CN + [CH2]CCc1ccccc1, 373.1
allyl: C=CCCCCCc1ccccc1, [CH2]CC=C + [CH2]CCc1ccccc1, 373.6
H: CCCCc1ccccc1, [CH3] + [CH2]CCc1ccccc1, 374.4
acetoxy: CC(=O)OCCCCc1ccccc1, [CH2]OC(C)=O + [CH2]CCc1ccccc1, 375.3
benzyl: c1ccc(CCCCCc2ccccc2)cc1, [CH2]Cc1ccccc1 + [CH2]CCc1ccccc1, 376.3
methoxymethyl: COCCCCCc1ccccc1, [CH2]COC + [CH2]CCc1ccccc1, 376.7
bromo: BrCCCCc1ccccc1, [CH2]Br + [CH2]CCc1ccccc1, 377.1
propargyl: C#CCCCCCc1ccccc1, C#CC[CH2] + [CH2]CCc1ccccc1, 377.8
fluoromethyl: FCCCCCc1ccccc1, [CH2]CF + [CH2]CCc1ccccc1, 377.8
nitro: O=[N+]([O-])CCCCc1ccccc1, [CH2][N+](=O)[O-] + [CH2]CCc1ccccc1, 382.3
fluoro: FCCCCc1ccccc1, [CH2]F + [CH2]CCc1ccccc1, 385.9
trifluoromethyl: FC(F)(F)CCCCc1ccccc1, [CH2]C(F)(F)F + [CH2]CCc1ccccc1, 390.1
methylsulfonyl: CS(=O)(=O)CCCCc1ccccc1, [CH2]S(C)(=O)=O + [CH2]CCc1ccccc1, 390.7

## Deprotonation enthalpy

substituent: molecule, product, deprotonation enthalpy (kJ/mol)
cyano: CCc1ccc2nc(C#N)[nH]c2c1, CCc1ccc2nc(C#N)[n-]c2c1, 1360.8
nitro: CCc1ccc2nc([N+](=O)[O-])[nH]c2c1, CCc1ccc2nc([N+](=O)[O-])[n-]c2c1, 1362.4
methylsulfonyl: CCc1ccc2nc(S(C)(=O)=O)[nH]c2c1, CCc1ccc2nc(S(C)(=O)=O)[n-]c2c1, 1374.7
trifluoromethyl: CCc1ccc2nc(C(F)(F)F)[nH]c2c1, CCc1ccc2nc(C(F)(F)F)[n-]c2c1, 1378.3
carboxy: CCc1ccc2nc(C(=O)O)[nH]c2c1, CCc1ccc2nc(C(=O)O)[n-]c2c1, 1382.1
bromo: CCc1ccc2nc(Br)[nH]c2c1, CCc1ccc2nc(Br)[n-]c2c1, 1388.7
fluoro: CCc1ccc2nc(F)[nH]c2c1, CCc1ccc2nc(F)[n-]c2c1, 1389.1
chloro: CCc1ccc2nc(Cl)[nH]c2c1, CCc1ccc2nc(Cl)[n-]c2c1, 1390.7
acetoxy: CCc1ccc2nc(OC(C)=O)[nH]c2c1, CCc1ccc2nc(OC(C)=O)[n-]c2c1, 1392.0
hydroxymethyl: CCc1ccc2nc(CO)[nH]c2c1, CCc1ccc2nc(CO)[n-]c2c1, 1400.5
mercapto: CCc1ccc2nc(S)[nH]c2c1, CCc1ccc2nc(S)[n-]c2c1, 1402.0
formyl: CCc1ccc2nc(C=O)[nH]c2c1, CCc1ccc2nc(C=O)[n-]c2c1, 1403.0
acetamido: CCc1ccc2nc(NC(C)=O)[nH]c2c1, CCc1ccc2nc(NC(C)=O)[n-]c2c1, 1404.8
phenyl: CCc1ccc2nc(-c3ccccc3)[nH]c2c1, CCc1ccc2nc(-c3ccccc3)[n-]c2c1, 1405.6
ethynyl: C#Cc1nc2ccc(CC)cc2[nH]1, C#Cc1nc2ccc(CC)cc2[n-]1, 1406.2
methylthio: CCc1ccc2nc(SC)[nH]c2c1, CCc1ccc2nc(SC)[n-]c2c1, 1412.6
methoxycarbonyl: CCc1ccc2nc(C(=O)OC)[nH]c2c1, CCc1ccc2nc(C(=O)OC)[n-]c2c1, 1413.7
acetyl: CCc1ccc2nc(C(C)=O)[nH]c2c1, CCc1ccc2nc(C(C)=O)[n-]c2c1, 1415.5
carbamoyl: CCc1ccc2nc(C(N)=O)[nH]c2c1, CCc1ccc2nc(C(N)=O)[n-]c2c1, 1416.5
hydroxy: CCc1ccc2nc(O)[nH]c2c1, CCc1ccc2nc(O)[n-]c2c1, 1418.3
vinyl: C=Cc1nc2ccc(CC)cc2[nH]1, C=Cc1nc2ccc(CC)cc2[n-]1, 1418.5
benzyl: CCc1ccc2nc(Cc3ccccc3)[nH]c2c1, CCc1ccc2nc(Cc3ccccc3)[n-]c2c1, 1422.0
dimethylamino: CCc1ccc2nc(N(C)C)[nH]c2c1, CCc1ccc2nc(N(C)C)[n-]c2c1, 1422.3
amino: CCc1ccc2nc(N)[nH]c2c1, CCc1ccc2nc(N)[n-]c2c1, 1424.7
aminomethyl: CCc1ccc2nc(CN)[nH]c2c1, CCc1ccc2nc(CN)[n-]c2c1, 1425.2
tert-butyl: CCc1ccc2nc(C(C)(C)C)[nH]c2c1, CCc1ccc2nc(C(C)(C)C)[n-]c2c1, 1425.3
methoxy: CCc1ccc2nc(OC)[nH]c2c1, CCc1ccc2nc(OC)[n-]c2c1, 1426.4
cyclopropyl: CCc1ccc2nc(C3CC3)[nH]c2c1, CCc1ccc2nc(C3CC3)[n-]c2c1, 1427.2
H: CCc1ccc2nc[nH]c2c1, CCc1ccc2nc[n-]c2c1, 1427.5
isopropyl: CCc1ccc2nc(C(C)C)[nH]c2c1, CCc1ccc2nc(C(C)C)[n-]c2c1, 1427.5
ethyl: CCc1ccc2nc(CC)[nH]c2c1, CCc1ccc2nc(CC)[n-]c2c1, 1430.9
methyl: CCc1ccc2nc(C)[nH]c2c1, CCc1ccc2nc(C)[n-]c2c1, 1433.1